**Computed bond strengths of O=C1CC(Br)CCN1c1ccccc1 (isolated molecules, 298.15 K, ±2 kJ/mol)**

bond  radicals formed                  bond dissociation enthalpy (kJ/mol)
C-H   O=C1CC(Br)CCN1c1cc[c]cc1 + [H]   474
C-H   O=C1CC(Br)CCN1c1c[c]ccc1 + [H]   471
C-H   O=C1CC(Br)CCN1c1[c]cccc1 + [H]   469
C-N   O=C1CC(Br)CC[N]1 + [c]1ccccc1    439
C-H   O=C1C[C](Br)CCN1c1ccccc1 + [H]   407
C-H   O=C1CC(Br)[CH]CN1c1ccccc1 + [H]  406
C-H   O=C1[CH]C(Br)CCN1c1ccccc1 + [H]  383
C-H   O=C1CC(Br)C[CH]N1c1ccccc1 + [H]  381
C-Br  O=C1C[CH]CCN1c1ccccc1 + [Br]     291